Computed conformers (isolated molecules, atoms numbered as in the SMILES, hydrogens last, ±0.1 kcal/mol)

Brc1cccnc1CC[C@H]1CC[C@H]2CCCCC[C@H]12:

conformer: shape | relative energy (kcal/mol)
1: N6-C7-C8-C9 -99°; C7-C8-C9-C10 60°; C8-C9-C10-C11 62° | 0.00
2: N6-C7-C8-C9 -93°; C7-C8-C9-C10 180°; C8-C9-C10-C11 64° | 0.14
3: N6-C7-C8-C9 -99°; C7-C8-C9-C10 60°; C8-C9-C10-C11 60° | 0.22
4: N6-C7-C8-C9 -92°; C7-C8-C9-C10 178°; C8-C9-C10-C11 63° | 0.31
5: N6-C7-C8-C9 -93°; C7-C8-C9-C10 -178°; C8-C9-C10-C11 -179° | 0.84

Brc1cccnc1CC[C@H]1CC[C@H]2CCCCC[C@@H]12:

1: N6-C7-C8-C9 91°; C7-C8-C9-C10 -174°; C8-C9-C10-C11 -178° | 0.00
2: N6-C7-C8-C9 -49°; C7-C8-C9-C10 -58°; C8-C9-C10-C11 -176° | 0.38
3: N6-C7-C8-C9 -93°; C7-C8-C9-C10 179°; C8-C9-C10-C11 -178° | 0.44
4: N6-C7-C8-C9 93°; C7-C8-C9-C10 175°; C8-C9-C10-C11 61° | 1.93
5: N6-C7-C8-C9 -99°; C7-C8-C9-C10 62°; C8-C9-C10-C11 60° | 1.95

Brc1cccnc1CC[C@H]1CC[C@@H]2CCCCC[C@@H]21:

1: N6-C7-C8-C9 -98°; C7-C8-C9-C10 59°; C8-C9-C10-C11 62° | 0.00
2: N6-C7-C8-C9 56°; C7-C8-C9-C10 64°; C8-C9-C10-C11 65° | 0.32
3: N6-C7-C8-C9 -93°; C7-C8-C9-C10 175°; C8-C9-C10-C11 62° | 0.34
4: N6-C7-C8-C9 22°; C7-C8-C9-C10 67°; C8-C9-C10-C11 64° | 0.81
5: N6-C7-C8-C9 0°; C7-C8-C9-C10 178°; C8-C9-C10-C11 64° | 1.09